A distorted molecule: calculated positions (Å), relaxed positions (Å), forces (eV/Å, ±0.009) and work on the way back, half of force times distance (eV); atoms in the order of the SMILES, hydrogens last

# CSc1cccc(/C=C/c2ccc(C)cc2)c1

atom x y z x0 y0 z0 Fx Fy Fz work
C1 -1.790 -1.642 -4.292 -1.790 -1.642 -4.292 0.023 -0.001 -0.016 0.000
S2 -1.773 -0.047 -5.114 -1.773 -0.047 -5.114 -0.001 -0.008 0.003 0.000
C3 -1.141 1.025 -3.870 -1.141 1.025 -3.870 -0.004 0.004 0.000 0.000
C4 -1.018 2.375 -4.226 -1.018 2.375 -4.226 0.005 -0.005 0.020 0.000
C5 -0.525 3.285 -3.307 -0.525 3.285 -3.307 0.004 -0.019 -0.004 0.000
C6 -0.150 2.867 -2.033 -0.150 2.867 -2.033 -0.008 0.011 -0.015 0.000
C7 -0.270 1.528 -1.662 -0.270 1.528 -1.662 0.017 -0.007 0.014 0.000
C8 0.136 1.138 -0.310 0.136 1.138 -0.310 0.000 0.025 0.015 0.000
C9 0.037 -0.086 0.232 0.037 -0.086 0.232 -0.030 -0.091 -0.024 0.000
C10 0.444 -0.469 1.584 0.444 -0.469 1.584 0.096 -0.150 0.399 0.000
C11 1.005 0.426 2.504 1.005 0.426 2.504 -0.013 0.014 -0.067 0.000
C12 1.374 0.005 3.771 1.374 0.005 3.771 -0.161 -0.378 -0.170 0.000
C13 1.200 -1.319 4.177 1.200 -1.319 4.177 -0.735 -2.283 -0.470 0.000
C14 1.583 -1.765 5.559 1.583 -1.765 5.559 0.105 0.163 0.150 0.000
C15 0.624 -2.336 3.299 0.642 -2.212 3.265 1.452 10.730 -3.054 0.730
C16 0.270 -1.794 1.993 0.270 -1.794 1.993 0.166 -1.889 1.655 0.000
C17 -0.769 0.610 -2.598 -0.769 0.610 -2.598 -0.013 -0.025 -0.004 0.000
H18 -2.168 -2.348 -5.028 -2.168 -2.348 -5.028 -0.003 0.006 0.001 0.000
H19 -2.455 -1.636 -3.432 -2.455 -1.636 -3.432 -0.011 0.001 0.017 0.000
H20 -0.788 -1.944 -3.994 -0.788 -1.944 -3.994 -0.006 0.000 -0.004 0.000
H21 -1.308 2.697 -5.217 -1.308 2.697 -5.217 -0.003 0.001 -0.004 0.000
H22 -0.429 4.325 -3.584 -0.429 4.325 -3.584 0.000 0.010 -0.001 0.000
H23 0.237 3.583 -1.320 0.237 3.583 -1.320 -0.001 0.000 0.000 0.000
H24 0.548 1.945 0.284 0.548 1.945 0.284 0.002 0.003 0.001 0.000
H25 -0.383 -0.894 -0.358 -0.383 -0.894 -0.358 0.012 0.016 0.012 0.000
H26 1.161 1.460 2.229 1.161 1.460 2.229 0.000 0.009 0.000 0.000
H27 1.810 0.717 4.461 1.810 0.717 4.461 -0.010 -0.080 0.016 0.000
H28 2.052 -2.748 5.538 2.052 -2.748 5.538 -0.005 0.025 0.005 0.000
H29 0.707 -1.831 6.205 0.707 -1.831 6.205 0.003 0.009 -0.002 0.000
H30 2.280 -1.065 6.016 2.280 -1.065 6.016 0.025 -0.003 0.060 0.000
H31 0.500 -3.247 3.550 0.500 -3.247 3.550 -0.848 -6.209 1.700 0.000
H32 -0.157 -2.507 1.300 -0.157 -2.507 1.300 -0.064 0.103 -0.228 0.000
H33 -0.859 -0.429 -2.321 -0.859 -0.429 -2.321 0.004 0.019 -0.008 0.000

Sum of the work: 0.730 eV. Energy above the relaxed shape: 0.684 eV